Relaxed molecules: computed positions (Å); atoms in the order of the SMILES, hydrogens last

18
C7H8O3
C -1.54 0.13 2.53
C -0.30 0.10 1.68
O 0.76 -0.35 2.09
C -0.37 0.64 0.31
C -1.54 1.08 -0.15
O -2.55 1.48 -0.53
C 0.85 0.60 -0.57
C 1.04 -0.77 -1.16
C 1.54 -0.95 -2.52
O 0.15 -1.10 -2.22
H -1.33 -0.32 3.49
H -1.87 1.16 2.68
H -2.35 -0.41 2.04
H 0.76 1.33 -1.38
H 1.71 0.87 0.04
H 1.19 -1.57 -0.44
H 1.79 -0.07 -3.11
H 2.06 -1.86 -2.78

Bonds of each atom but hydrogen, with their lengths:
C1: C2 1.50, H11 1.08, H12 1.09, H13 1.09
C2: C1 1.50, O3 1.22, C4 1.47
O3: C2 1.22
C4: C2 1.47, C5 1.33, C7 1.50
C5: C4 1.33, O6 1.15
O6: C5 1.15
C7: C4 1.50, C8 1.50, H14 1.09, H15 1.09
C8: C7 1.50, C9 1.46, O10 1.42, H16 1.09
C9: C8 1.46, O10 1.43, H17 1.09, H18 1.08
O10: C8 1.42, C9 1.43

Double bonds: C2=O3, C4=C5, C5=O6

SMILES: CC(=O)C(=C=O)C[C@@H]1CO1

20
C4H11BO3Si
C 1.80 -0.20 -3.46
C 1.18 0.73 -2.73
C 0.16 0.46 -1.67
Si 1.00 0.52 0.00
O -0.07 0.47 1.25
C -0.89 -0.69 1.46
B -1.70 -0.48 2.81
O -1.52 0.65 3.53
O -2.56 -1.45 3.21
H 2.56 0.07 -4.18
H 1.56 -1.25 -3.35
H 1.46 1.77 -2.86
H -0.28 -0.53 -1.82
H -0.65 1.19 -1.70
H 1.73 1.79 0.15
H 1.93 -0.63 0.09
H -0.27 -1.59 1.52
H -1.57 -0.83 0.62
H -0.88 1.21 3.08
H -2.99 -1.22 4.04

Bonds of each atom but hydrogen, with their lengths:
C1: C2 1.33, H10 1.08, H11 1.08
C2: C1 1.33, C3 1.50, H12 1.08
C3: C2 1.50, Si4 1.87, H13 1.09, H14 1.09
Si4: C3 1.87, O5 1.65, H15 1.47, H16 1.48
O5: Si4 1.65, C6 1.44
C6: O5 1.44, B7 1.59, H17 1.09, H18 1.09
B7: C6 1.59, O8 1.35, O9 1.36
O8: B7 1.35, H19 0.96
O9: B7 1.36, H20 0.96

Double bond: C1=C2

SMILES: C=CC[SiH2]OCB(O)O